Acidities, computed (isolated molecules, 298.15 K, ±0.5 kcal/mol)

C#Cc1nc(OC)cs1

ion formed: atom; deprotonation enthalpy (kcal/mol)
[C-]#Cc1nc(OC)cs1: C; 361.8

C#Cc1nc(S)cs1

C#Cc1nc([S-])cs1: S; 335.2
[C-]#Cc1nc(S)cs1: C; 359.2

C#Cc1nccs1

[C-]#Cc1nccs1: C; 362.8

C=Cc1csc(CN)n1

C=Cc1csc(C[NH-])n1: N; 380.4

C=Cc1csc(CO)n1

C=Cc1csc(C[O-])n1: O; 360.5